Enthalpies of homolysis (computed, gas phase, 298.15 K, machine-learned potential, ±2 kJ/mol)

CC(O)C(O)Br:

bond	radicals formed	enthalpy of homolysis (kJ/mol)
C-C	methyl radical, [CH3] + O[CH]C(O)Br	367
C-O	C[CH]C(O)Br + hydroxyl radical, [OH]	398
C-C	C[CH]O + O[CH]Br	369
C-O	CC(O)[CH]Br + hydroxyl radical, [OH]	417
C-Br	CC(O)[CH]O + bromine atom, [Br]	302
C-H	[CH2]C(O)C(O)Br + hydrogen atom, [H]	431
C-H	C[C](O)C(O)Br + hydrogen atom, [H]	371
O-H	CC([O])C(O)Br + hydrogen atom, [H]	455
C-H	CC(O)[C](O)Br + hydrogen atom, [H]	414
O-H	CC(O)C([O])Br + hydrogen atom, [H]	443

CSc1cc(N)on1:

bond	radicals formed	enthalpy of homolysis (kJ/mol)
C-S	methyl radical, [CH3] + Nc1cc([S])no1	302
C-S	C[S] + Nc1c[c]no1	381
C-N	CSc1c[c]on1 + amino radical, [NH2]	470
C-H	[CH2]Sc1cc(N)on1 + hydrogen atom, [H]	401
C-H	CSc1[c]c(N)on1 + hydrogen atom, [H]	511
N-H	CSc1cc([NH])on1 + hydrogen atom, [H]	366

CN(C)CC=NCC=O:

bond	radicals formed	enthalpy of homolysis (kJ/mol)
C-N	methyl radical, [CH3] + C[N]CC=NCC=O	331
C-N	C[N]C + [CH2]C=NCC=O	285
C-C	[CH2]N(C)C + [CH]=NCC=O	346
C-N	CN(C)CC=[N] + [CH2]C=O	279
C-C	[CH2]N=CCN(C)C + formyl radical, [CH]=O	296
C-H	[CH2]N(C)CC=NCC=O + hydrogen atom, [H]	390
C-H	CN(C)[CH]C=NCC=O + hydrogen atom, [H]	331
C-H	CN(C)C[C]=NCC=O + hydrogen atom, [H]	406
C-H	CN(C)CC=N[CH]C=O + hydrogen atom, [H]	337
C-H	CN(C)CC=NC[C]=O + hydrogen atom, [H]	375

O=CC(=O)c1cccs1:

bond	radicals formed	enthalpy of homolysis (kJ/mol)
C-C	formyl radical, [CH]=O + O=[C]c1cccs1	303
C-C	O=[C]C=O + [c]1cccs1	433
C-H	O=[C]C(=O)c1cccs1 + hydrogen atom, [H]	370
C-H	O=CC(=O)c1[c]ccs1 + hydrogen atom, [H]	485
C-H	O=CC(=O)c1c[c]cs1 + hydrogen atom, [H]	485
C-H	O=CC(=O)c1cc[c]s1 + hydrogen atom, [H]	491

FC1CCC(Cl)C1:

bond	radicals formed	enthalpy of homolysis (kJ/mol)
C-F	fluorine atom, [F] + ClC1C[CH]CC1	470
C-Cl	FC1C[CH]CC1 + chlorine atom, [Cl]	347
C-H	F[C]1CCC(Cl)C1 + hydrogen atom, [H]	414
C-H	FC1[CH]CC(Cl)C1 + hydrogen atom, [H]	412
C-H	FC1C[CH]C(Cl)C1 + hydrogen atom, [H]	408
C-H	FC1CC[C](Cl)C1 + hydrogen atom, [H]	399
C-H	FC1[CH]C(Cl)CC1 + hydrogen atom, [H]	408

CC(=O)CNCC1CC1:

bond	radicals formed	enthalpy of homolysis (kJ/mol)
C-C	methyl radical, [CH3] + O=[C]CNCC1CC1	351
C-C	acetyl radical, C[C]=O + [CH2]NCC1CC1	320
C-N	[CH2]C(C)=O + [NH]CC1CC1	325
C-N	CC(=O)C[NH] + [CH2]C1CC1	338
C-C	[CH2]NCC(C)=O + [CH]1CC1	382
C-H	[CH2]C(=O)CNCC1CC1 + hydrogen atom, [H]	403
C-H	CC(=O)[CH]NCC1CC1 + hydrogen atom, [H]	316
N-H	CC(=O)C[N]CC1CC1 + hydrogen atom, [H]	401
C-H	CC(=O)CN[CH]C1CC1 + hydrogen atom, [H]	382
C-H	CC(=O)CNC[C]1CC1 + hydrogen atom, [H]	450
C-H	CC(=O)CNCC1[CH]C1 + hydrogen atom, [H]	456